Vibrations (calculated, gas phase, harmonic)

C[Si](C)(C)[C@]12NCC[C@@H]1CCS2, C9H19NSSi:

Harmonic vibrations (cm^-1): 38, 105, 123, 133, 158, 162, 175, 189, 201, 218, 228, 240, 250, 264, 292, 357, 449, 478, 486, 586, 637, 682, 683, 690, 696, 703, 760, 770, 794, 812, 830, 859, 862, 872, 910, 928, 945, 970, 974, 1022, 1064, 1081, 1128, 1147, 1177, 1208, 1238, 1251, 1279, 1281, 1282, 1288, 1302, 1317, 1339, 1351, 1414, 1431, 1456, 1462, 1464, 1468, 1472, 1481, 1492, 1505, 1511, 1522, 2961, 3026, 3029, 3031, 3064, 3067, 3072, 3075, 3103, 3105, 3106, 3113, 3115, 3119, 3123, 3126, 3129, 3132, 3469
Zero-point energy: 705 kJ/mol
Entropy at 298.15 K (vibrations below 60 cm^-1 counted as 60): 493.0 J/(mol K)
Rotational constants (GHz): 0.865, 0.756, 0.602

C=C[C@]1(S(C)(=O)=O)[C@H](C(C)(C)C)C[C@@H]1Sc1nsc(SC)n1, C14H22N2O2S4:

Harmonic vibrations (cm^-1): 20, 28, 39, 64, 67, 78, 84, 108, 118, 135, 149, 164, 180, 184, 200, 210, 219, 228, 239, 243, 252, 260, 270, 281, 286, 305, 311, 349, 352, 366, 369, 399, 450, 460, 483, 496, 516, 518, 526, 557, 592, 670, 688, 695, 697, 732, 738, 775, 816, 840, 849, 918, 932, 947, 953, 960, 962, 971, 981, 985, 994, 995, 999, 1018, 1034, 1042, 1065, 1078, 1083, 1100, 1130, 1159, 1193, 1238, 1243, 1247, 1257, 1270, 1284, 1301, 1312, 1345, 1351, 1356, 1358, 1386, 1401, 1403, 1406, 1433, 1450, 1454, 1465, 1468, 1474, 1478, 1485, 1486, 1489, 1494, 1511, 1516, 1525, 1670, 3026, 3032, 3036, 3064, 3065, 3066, 3071, 3099, 3101, 3106, 3107, 3123, 3129, 3142, 3143, 3148, 3158, 3167, 3171, 3174, 3190, 3247
Zero-point energy: 917 kJ/mol
Entropy at 298.15 K (vibrations below 60 cm^-1 counted as 60): 697.3 J/(mol K)
Rotational constants (GHz): 0.382, 0.125, 0.108

C=C[C@]1(S(C)(=O)=O)[C@H](Sc2nsc(SC)n2)C[C@H]1C(C)(C)C, C14H22N2O2S4:

Harmonic vibrations (cm^-1): 18, 28, 44, 65, 68, 84, 92, 109, 118, 131, 141, 154, 180, 180, 199, 210, 223, 227, 242, 250, 253, 259, 269, 286, 296, 306, 317, 351, 362, 371, 373, 393, 456, 461, 475, 496, 506, 520, 557, 568, 586, 632, 689, 694, 697, 733, 740, 776, 818, 823, 877, 932, 937, 949, 956, 964, 967, 970, 980, 985, 991, 994, 996, 1003, 1026, 1058, 1065, 1069, 1083, 1101, 1152, 1157, 1185, 1227, 1237, 1251, 1258, 1271, 1275, 1307, 1325, 1345, 1350, 1357, 1358, 1394, 1400, 1402, 1408, 1436, 1449, 1455, 1465, 1466, 1474, 1483, 1485, 1490, 1493, 1496, 1512, 1520, 1529, 1674, 3009, 3022, 3026, 3040, 3065, 3066, 3076, 3094, 3098, 3102, 3108, 3124, 3133, 3148, 3152, 3159, 3163, 3167, 3172, 3174, 3190, 3252
Zero-point energy: 917 kJ/mol
Entropy at 298.15 K (vibrations below 60 cm^-1 counted as 60): 695.5 J/(mol K)
Rotational constants (GHz): 0.450, 0.115, 0.104

CC(C)(C)[C@H](Br)c1cnncn1, C8H12BrN3:

Harmonic vibrations (cm^-1): 55, 63, 79, 152, 177, 228, 237, 258, 279, 290, 307, 317, 367, 388, 409, 458, 554, 633, 697, 735, 766, 820, 877, 925, 946, 954, 961, 968, 988, 1003, 1048, 1055, 1068, 1147, 1190, 1211, 1252, 1263, 1289, 1318, 1328, 1356, 1406, 1407, 1435, 1471, 1486, 1490, 1495, 1513, 1513, 1526, 1565, 1597, 3034, 3035, 3039, 3108, 3112, 3114, 3118, 3118, 3122, 3128, 3207, 3210
Zero-point energy: 512 kJ/mol
Entropy at 298.15 K (vibrations below 60 cm^-1 counted as 60): 460.4 J/(mol K)
Rotational constants (GHz): 0.985, 0.536, 0.421

C[Si](C)(C)[C@H]1CCC[C@H]1C#CN1CCCOC1, C14H25NOSi:

Harmonic vibrations (cm^-1): 17, 26, 39, 52, 63, 86, 100, 117, 148, 157, 171, 178, 197, 203, 208, 219, 230, 265, 281, 314, 332, 389, 415, 457, 467, 484, 540, 557, 608, 635, 667, 678, 699, 700, 743, 758, 765, 785, 826, 844, 857, 859, 873, 892, 906, 911, 918, 943, 954, 988, 1007, 1019, 1051, 1059, 1093, 1100, 1140, 1149, 1175, 1200, 1216, 1226, 1227, 1241, 1270, 1274, 1278, 1282, 1284, 1291, 1294, 1319, 1330, 1332, 1348, 1355, 1371, 1394, 1395, 1414, 1437, 1458, 1462, 1464, 1468, 1472, 1477, 1480, 1489, 1496, 1503, 1507, 1516, 1520, 2308, 2925, 2962, 2986, 2990, 3021, 3022, 3024, 3042, 3052, 3055, 3056, 3066, 3089, 3101, 3102, 3104, 3104, 3104, 3106, 3109, 3110, 3118, 3119, 3122, 3138
Zero-point energy: 965 kJ/mol
Entropy at 298.15 K (vibrations below 60 cm^-1 counted as 60): 611.2 J/(mol K)
Rotational constants (GHz): 0.652, 0.234, 0.194

C[Si](C)(C)[C@H]1CCC[C@@H]1C#CN1CCCOC1, C14H25NOSi:

Harmonic vibrations (cm^-1): 8, 14, 36, 40, 54, 92, 101, 120, 140, 152, 163, 169, 183, 192, 208, 212, 242, 259, 268, 314, 338, 395, 416, 439, 469, 484, 506, 555, 587, 616, 636, 677, 697, 700, 730, 756, 768, 783, 796, 856, 860, 863, 883, 905, 912, 923, 934, 945, 971, 992, 1008, 1022, 1059, 1076, 1096, 1100, 1141, 1142, 1175, 1193, 1216, 1227, 1246, 1256, 1271, 1276, 1279, 1284, 1287, 1293, 1310, 1324, 1330, 1331, 1344, 1349, 1371, 1393, 1394, 1413, 1436, 1456, 1459, 1461, 1468, 1472, 1477, 1477, 1492, 1499, 1502, 1506, 1519, 1519, 2312, 2922, 2962, 2986, 2993, 3008, 3024, 3024, 3026, 3032, 3050, 3055, 3062, 3088, 3102, 3104, 3105, 3105, 3106, 3108, 3110, 3111, 3116, 3122, 3122, 3139
Zero-point energy: 964 kJ/mol
Entropy at 298.15 K (vibrations below 60 cm^-1 counted as 60): 615.2 J/(mol K)
Rotational constants (GHz): 0.690, 0.203, 0.170